## Calculated isomers (gas phase, 298.15 K)

### C20H27ClO3 (±0.3 kcal/mol)

isomer: enthalpy above the lowest of these (kcal/mol)
- Cc1ccccc1[C@@](O)(Cl)[C@H]1C[C@@H]2[C@@H](CO[C@@H]3CCCCO3)[C@@H]2C1: 0.0
- Cc1ccccc1[C@@](O)(Cl)[C@@H]1C[C@@H]2[C@H](CO[C@@H]3CCCCO3)[C@@H]2C1: 1.6
- Cc1ccccc1[C@@](O)(Cl)[C@H]1C[C@@H]2[C@H](CO[C@@H]3CCCCO3)[C@@H]2C1: 3.2

### C7H12O (±0.18 kcal/mol)

- C=C[C@@H](C)O/C=C\C: 0.0
- C=C[C@@H](C)O/C=C/C: 0.4

### C8H9N5 (±0.6 kcal/mol)

- CN(C)c1ncnc2nccnc12: 0.0
- c1nc2c(c3[nH]nnc13)CCCN2: 4.4
- c1cc(NCc2cnn[nH]2)ccn1: 19.0
- c1ccc(CCn2cnnn2)nc1: 21.5
- c1cc2n[nH]nc2nc1CN1CC1: 43.5

### C6H7NO4 (±0.5 kcal/mol)

- NC(=O)[C@@H]1C(=O)OC[C@H]1C=O: 0.0
- C=C[C@@H]1COC(=O)[C@H]1[N+](=O)[O-]: 87.8
- C=C(/C=C\OC(C)=O)[N+](=O)[O-]: 94.4
- C=C(/C=C/[N+](=O)[O-])C(=O)OC: 95.9
- C=C(/C=C/C(=O)OC)[N+](=O)[O-]: 97.2